Geometry, calculated (isolated molecules, Å, at the energy minimum):

47
C18H26ClNO
H -1.278 -2.249 2.326
C 0.891 -2.441 -1.859
C -0.202 1.706 3.057
H 2.388 -1.276 -2.865
H 1.048 3.399 3.482
H 0.336 -3.383 0.738
H -1.324 0.987 -0.100
C 0.797 -1.816 -4.199
H -0.770 3.286 0.201
O 0.777 2.577 -0.949
C -1.793 -0.159 2.303
H 0.613 0.997 3.190
C -0.033 2.325 -2.076
H -0.913 2.976 -2.079
C 0.348 3.078 2.711
C 1.444 -1.796 -2.972
C -0.975 -3.115 -3.244
N 1.584 -2.447 -0.650
H -2.615 -0.324 1.600
H -2.223 -0.166 3.304
C -0.421 -2.474 -4.346
H -0.947 -1.421 0.019
C 0.849 -2.428 0.607
H 2.348 -1.791 -0.656
H -0.480 3.791 2.710
C -1.193 1.216 2.005
C -0.524 1.200 0.617
H 1.331 0.216 1.181
H 1.244 -1.308 -5.043
H -0.364 1.284 -2.124
H -0.780 -3.615 -1.172
H 1.899 2.405 1.359
C -0.784 -1.292 2.145
C 0.065 2.572 0.275
Cl -0.994 1.795 4.672
H -1.918 -3.634 -3.340
H 0.004 -1.203 2.901
C -0.150 -1.282 0.758
H -0.927 -2.485 -5.300
H 1.375 4.054 1.078
H 0.570 2.538 -2.954
H -2.006 1.950 1.986
H 1.593 -2.367 1.404
C 0.497 0.071 0.486
C -0.333 -3.103 -2.011
H 0.922 0.098 -0.518
C 1.024 3.057 1.344

Structure: CO[C@@H]1CC[C@@H](Cl)[C@@H]2CC[C@H](CNc3ccccc3)C[C@@H]21

27
C8H14ClNO3
H -3.374 0.353 -0.183
C 0.984 0.140 -0.292
O 1.909 -0.894 -0.004
H 1.436 1.043 1.566
H -0.417 0.507 2.854
C 0.541 0.882 0.966
C 3.243 -0.440 0.105
C -2.384 -0.042 0.044
H -0.329 -1.524 -0.559
O 0.043 -2.026 -2.816
H -2.496 -1.121 0.166
N 0.318 -0.910 -2.409
C -1.931 0.548 1.370
H 3.860 -1.317 0.268
Cl -3.102 0.018 2.628
H 0.187 1.877 0.687
H -1.246 1.293 -1.257
C -1.452 0.228 -1.138
H -1.967 -0.098 -2.042
C -0.148 -0.556 -1.020
H -0.389 -0.897 1.811
H -2.025 1.634 1.344
H 3.375 0.246 0.947
C -0.523 0.187 1.818
O 0.890 -0.047 -3.059
H 3.557 0.060 -0.814
H 1.441 0.855 -0.982

Structure: CO[C@@H]1CC[C@H](Cl)CC[C@H]1[N+](=O)[O-]